# Isomers of C7H14O, calculated (gas phase, 298.15 K, machine-learned potential, ±0.4 kcal/mol)

isomer,enthalpy above the lowest of these (kcal/mol)
C[C@@H]1CC[C@@H](O)CC1,0.0
C[C@H]1CCC[C@@H](O)C1,0.0
C[C@H]1CCCC[C@@H]1O,0.2
CC[C@H]1CCC[C@H]1O,6.8
C[C@H]1CC[C@H](CO)C1,8.4
C[C@H]1CCC[C@@H]1CO,9.0
CO[C@H]1CC[C@H](C)C1,16.3
CO[C@H]1CCC[C@@H]1C,16.5
CC(C)[C@H]1C[C@@H]1CO,26.6
CC(C)(C)[C@H]1C[C@@H]1O,26.9
CC[C@H]1C[C@@H]1CCO,28.4
CC[C@H]1C[C@@H]1COC,38.5